Electron affinities of radicals (calculated, isolated molecules, 298.15 K, from a machine-learned potential, ±0.4 kcal/mol)

radical,anion,electron affinity (kcal/mol)
C=C([O])CN(C)C,C=C([O-])CN(C)C,43.4